Bond lengths and angles (calculated, isolated molecules, atoms numbered as in the SMILES, hydrogens last)

O=C(CCO)N[C@@H]1C[C@@H]2CO[C@H](Cl)S[C@H]2C1

bond      length (Å)
O1=C2     1.227
C2-C3     1.516
C3-C4     1.520
C4-O5     1.410
C2-N6     1.352
N6-C7     1.455
C7-C8     1.546
C8-C9     1.523
C9-C10    1.509
C10-O11   1.433
O11-C12   1.374
C12-Cl13  1.821
C12-S14   1.810
S14-C15   1.800
C15-C16   1.523
C16-C7    1.557
C15-C9    1.524

angle       value (degrees)
O1-C2-C3    122.4
O1-C2-N6    121.9
C3-C2-N6    115.7
C2-C3-C4    111.4
C3-C4-O5    111.9
C2-N6-C7    123.5
N6-C7-C8    113.5
N6-C7-C16   114.2
C8-C7-C16   106.1
C7-C8-C9    103.1
C8-C9-C10   117.0
C8-C9-C15   101.4
C10-C9-C15  111.3
C9-C10-O11  110.9

N[C@@H]1COCC[C@H]1OC(F)(F)F

bond    length (Å)
N1-C2   1.454
C2-C3   1.525
C3-O4   1.411
O4-C5   1.415
C5-C6   1.521
C6-C7   1.515
C7-O8   1.452
O8-C9   1.335
C9-F10  1.322
C9-F11  1.340
C9-F12  1.339
C7-C2   1.513

angle      value (degrees)
N1-C2-C3   109.0
N1-C2-C7   109.9
C3-C2-C7   108.1
C2-C3-O4   111.8
C3-O4-C5   110.8
O4-C5-C6   111.3
C5-C6-C7   109.4
C6-C7-O8   110.3
C6-C7-C2   110.7
O8-C7-C2   106.9
C7-O8-C9   116.0
O8-C9-F10  108.5
O8-C9-F11  112.9
O8-C9-F12  112.6

N#Cc1cc(-c2ccco2)n[nH]1

bond     length (Å)
N1#C2    1.158
C2-C3    1.419
C3:C4    1.378
C4:C5    1.409
C5-C6    1.446
C6:C7    1.359
C7:C8    1.429
C8:C9    1.355
C9:O10   1.360
C5:N11   1.336
N11:N12  1.334
N12:C3   1.357
O10:C6   1.362

angle      value (degrees)
N1-C2-C3   179.2
C2-C3-C4   131.3
C2-C3-N12  121.9
C4-C3-N12  106.7
C3-C4-C5   104.1
C4-C5-C6   127.7
C4-C5-N11  111.6
C6-C5-N11  120.7
C5-C6-C7   133.4
C5-C6-O10  116.1
C7-C6-O10  110.5
C6-C7-C8   106.0
C7-C8-C9   106.2
C8-C9-O10  110.6

C=CNC(=O)NCl

bond    length (Å)
C1=C2   1.332
C2-N3   1.395
N3-C4   1.358
C4=O5   1.211
C4-N6   1.408
N6-Cl7  1.717

angle      value (degrees)
C1-C2-N3   123.6
C2-N3-C4   121.4
N3-C4-O5   125.3
N3-C4-N6   115.8
O5-C4-N6   118.7
C4-N6-Cl7  118.8